# Acidities (computed, isolated molecules, 298.15 K, machine-learned potential, ±0.02 eV)

## CN(C)C1CCCC1[N+](=O)[O-]

{"ion_formed": "CN(C)C1CCC[C-]1[N+](=O)[O-]", "atom": "C", "deprotonation_enthalpy_ev": 15.268}

## COC(=O)C1CCCC1C

{"ion_formed": "COC(=O)[C-]1CCCC1C", "atom": "C", "deprotonation_enthalpy_ev": 16.076}

## COC(=O)C1CCCC1C#N

{"ion_formed": "COC(=O)[C-]1CCCC1C#N", "atom": "C", "deprotonation_enthalpy_ev": 15.585}
{"ion_formed": "COC(=O)C1CCC[C-]1C#N", "atom": "C", "deprotonation_enthalpy_ev": 15.952}